Calculated proton affinities of NC(=O)c1cscc1O (isolated molecules, 298.15 K, machine-learned potential, ±2 kJ/mol):

ion formed: atom, proton affinity (kJ/mol)
NC(=[OH+])c1cscc1O: O, 891.9